Geometry of COc1cccc(NC(=O)CC(C)=O)c1, C11H13NO3, computed (isolated molecules, Å, at the energy minimum)

28
COc1cccc(NC(=O)CC(C)=O)c1 C11H13NO3
H -1.674 2.718 2.488
H 0.575 -1.131 -1.227
O 1.503 0.868 1.005
C 2.822 -0.351 -0.539
H -1.583 -1.745 -1.574
N 0.398 -0.547 -0.419
C 4.129 -0.458 -2.730
H -1.468 1.351 3.606
C 2.864 -0.787 -1.990
O 1.953 -1.389 -2.522
C 1.494 0.065 0.088
H -4.677 -0.129 0.937
C -3.236 -1.017 -0.402
O -3.149 1.261 2.390
H -0.574 0.960 1.578
C -3.639 -0.216 0.653
H 3.196 -1.200 0.044
H -2.760 2.540 3.885
H 4.117 -0.915 -3.714
C -2.679 0.498 1.370
C -2.197 2.006 3.127
H 3.516 0.468 -0.366
H 4.994 -0.800 -2.162
H -3.974 -1.574 -0.962
C -0.945 -0.399 -0.027
C -1.329 0.416 1.040
H 4.215 0.626 -2.824
C -1.894 -1.117 -0.751

Rotational constants (GHz): 1.280, 0.294, 0.243